# Isomers (computed, isolated molecules, 298.15 K)

## C13H11F3O2 (±3 kJ/mol)

isomer: enthalpy above the lowest of these (kJ/mol)
CC(=O)/C=C\[C@H](C=O)c1ccc(C(F)(F)F)cc1: 0.0
CC#CCOC(=O)Cc1ccc(C(F)(F)F)cc1: 54.6
CC(=O)OC=C=CCc1ccc(C(F)(F)F)cc1: 60.4
C=C/C=C(\OC)C(=O)c1ccc(C(F)(F)F)cc1: 72.2

## C10H19NO (±2 kJ/mol)

CCC[C@H](CCC(N)=O)C1CC1: 0.0
C=C(C)CN(C=O)CC(C)(C)C: 1.5
C=C(C)CC(=N)OCC(C)(C)C: 27.5
C=C(C)COC(=N)CC(C)(C)C: 35.2
CC(C)(C)CN(C=O)CC1CC1: 42.8
CC(C)(C)COC(=N)CC1CC1: 65.9
CN(C)C[C@H](CC=O)C1CCC1: 134.8
CC(C)(C)[C@H](CC1CCC1)N=O: 254.8

## C4H6FNO3 (±1.7 kJ/mol)

NC(=O)[C@H](CF)C(=O)O: 0.0
O=N[C@H](CF)CC(=O)O: 285.0

## C11H22O2 (±1 kJ/mol)

CC(C)[C@H]1CCC[C@@](O)(CO)CC1: 0.0
CC(C)[C@H]1CCC[C@](O)(CO)CC1: 4.1

## C11H11NO3 (±1 kJ/mol)

CO[C@H]1C(=O)NC(=O)[C@@H]1c1ccccc1: 0.0
CO[C@H]1C(=O)NC(=O)[C@H]1c1ccccc1: 7.6

## C2H7BBrNO2 (±1.4 kJ/mol)

NC[C@H](Br)B(O)O: 0.0
N[C@H](CBr)B(O)O: 1.2

## C8H13NO3 (±0.9 kJ/mol)

COC/C=C/C(=O)CNC(C)=O: 0.0
COC/C=C\C(=O)CNC(C)=O: 4.8

## C15H12O2 (±3 kJ/mol)

OCc1ccc2cc(-c3ccccc3)oc2c1: 0.0
O[C@H](c1ccccc1)c1cccc2occc12: 14.0